Geometry and vibrations (calculated, isolated molecules, Å, at the energy minimum)

**OCC[C@@H]1c2cnnnc2CO[C@H]1NO, C8H12N4O3**

27
OCC[C@@H]1c2cnnnc2CO[C@H]1NO C8H12N4O3
H -0.959 2.086 2.058
O -3.042 -0.481 -1.106
H -2.744 1.190 -2.199
C 0.500 0.820 1.080
H 0.012 -2.678 -1.653
O 1.468 -1.494 0.011
H -0.001 -2.966 0.565
H 2.881 -0.120 -0.621
C 0.350 -0.951 -0.681
C -2.145 0.412 -1.728
O -0.840 -2.807 0.112
C 0.083 1.811 1.955
N 0.926 2.495 2.729
C -0.422 0.075 0.154
N 2.694 1.280 1.900
C 2.455 -0.523 0.304
H -1.769 1.727 -0.087
H -2.568 -1.315 -1.013
C 1.862 0.578 1.127
H -0.479 1.692 -1.280
H 0.697 -0.498 -1.620
N -0.507 -2.049 -1.047
H 3.246 -1.016 0.861
N 2.223 2.237 2.675
H -1.143 -0.479 0.759
C -1.191 1.066 -0.733
H -1.587 -0.094 -2.520

Frequencies (harmonic, cm-1): 41, 69, 97, 126, 162, 172, 195, 219, 275, 294, 326, 339, 411, 417, 454, 495, 513, 531, 547, 548, 634, 675, 730, 786, 797, 846, 872, 908, 938, 957, 967, 977, 990, 1038, 1069, 1096, 1103, 1116, 1120, 1137, 1164, 1217, 1232, 1246, 1266, 1273, 1283, 1336, 1350, 1366, 1380, 1384, 1411, 1414, 1419, 1431, 1437, 1482, 1494, 1500, 1513, 1590, 1608, 2997, 3007, 3023, 3033, 3068, 3086, 3100, 3139, 3186, 3476, 3710, 3775
Zero-point energy: 136.4 kcal/mol
Entropy at 298.15 K (vibrations below 60 cm^-1 counted as 60): 471.5 J/(mol K)
Rotational constants (GHz): 1.025, 0.450, 0.352

**FCOc1nnno1, C2H2FN3O2**

10
FCOc1nnno1 C2H2FN3O2
N 0.930 -1.353 -1.822
N 0.910 -0.687 -0.623
N -0.171 -1.340 -2.404
H 0.684 0.034 1.699
O -1.080 -0.602 -1.559
O -0.896 0.403 0.429
F 0.648 1.920 1.061
C -0.029 0.819 1.466
C -0.319 -0.275 -0.541
H -0.677 1.081 2.294

Frequencies (harmonic, cm-1): 75, 89, 253, 303, 431, 592, 674, 680, 728, 773, 998, 1034, 1068, 1114, 1141, 1204, 1319, 1426, 1445, 1466, 1525, 1627, 3111, 3196
Zero-point energy: 37.6 kcal/mol
Entropy at 298.15 K (vibrations below 60 cm^-1 counted as 60): 342.5 J/(mol K)
Rotational constants (GHz): 6.116, 1.412, 1.244

**C=C(/C=C/B(O)O)[S@@](C)=O, C5H9BO3S**

19
C=C(/C=C/B(O)O)[S@@](C)=O C5H9BO3S
H 0.536 -1.399 -1.512
C -2.104 1.429 -1.084
O -1.601 -2.076 0.236
C -1.309 0.490 -0.552
H 0.109 1.871 0.289
H -0.463 -0.871 -2.905
C -0.399 -1.537 -2.047
H -1.884 2.480 -0.949
S -1.783 -1.200 -0.945
H -2.982 1.162 -1.656
H -0.511 -2.572 -2.361
B 1.807 0.455 1.834
H 0.310 -1.090 0.985
H 2.224 -1.274 2.640
O 2.540 -0.371 2.640
H 2.899 1.962 2.358
O 2.156 1.770 1.782
C 0.602 -0.045 0.983
C -0.143 0.814 0.265

Frequencies (harmonic, cm-1): 39, 67, 95, 112, 150, 176, 207, 218, 287, 312, 345, 410, 475, 504, 522, 561, 578, 627, 661, 694, 732, 853, 881, 946, 954, 969, 971, 1017, 1035, 1035, 1112, 1224, 1284, 1330, 1346, 1380, 1428, 1436, 1457, 1470, 1627, 1669, 3050, 3133, 3143, 3156, 3158, 3165, 3238, 3861, 3890
Zero-point energy: 90.1 kcal/mol
Entropy at 298.15 K (vibrations below 60 cm^-1 counted as 60): 447.5 J/(mol K)
Rotational constants (GHz): 1.923, 0.597, 0.510